Effects of one substituent (calculated, gas phase, 298.15 K, ±0.02 eV)

Bond dissociation enthalpy

substituent: molecule, product, bond dissociation enthalpy (eV)
bromo: ClC(Br)Cc1ccccc1, [Cl] + Br[CH]Cc1ccccc1, 3.491
2-thienyl: ClC(Cc1ccccc1)c1cccs1, [Cl] + [CH](Cc1ccccc1)c1cccs1, 3.040
fluoro: FC(Cl)Cc1ccccc1, F[CH]Cc1ccccc1 + [Cl], 3.727
isopropyl: CC(C)C(Cl)Cc1ccccc1, CC(C)[CH]Cc1ccccc1 + [Cl], 3.744
chloromethyl: ClCC(Cl)Cc1ccccc1, ClC[CH]Cc1ccccc1 + [Cl], 3.613
ethyl: CCC(Cl)Cc1ccccc1, CC[CH]Cc1ccccc1 + [Cl], 3.742
H: ClCCc1ccccc1, [Cl] + [CH2]Cc1ccccc1, 3.708

amino: CN(C)c1nccc(N)n1, CN(C)c1nc[c]c(N)n1 + [H], 5.017
trifluoromethoxy: CN(C)c1nccc(OC(F)(F)F)n1, CN(C)c1nc[c]c(OC(F)(F)F)n1 + [H], 5.115
aminomethyl: CN(C)c1nccc(CN)n1, CN(C)c1nc[c]c(CN)n1 + [H], 5.009
ethyl: CCc1ccnc(N(C)C)n1, CCc1[c]cnc(N(C)C)n1 + [H], 5.006
carbamoyl: CN(C)c1nccc(C(N)=O)n1, CN(C)c1nc[c]c(C(N)=O)n1 + [H], 5.116
methylsulfonyl: CN(C)c1nccc(S(C)(=O)=O)n1, CN(C)c1nc[c]c(S(C)(=O)=O)n1 + [H], 5.133
fluoro: CN(C)c1nccc(F)n1, CN(C)c1nc[c]c(F)n1 + [H], 5.107
methoxycarbonyl: COC(=O)c1ccnc(N(C)C)n1, COC(=O)c1[c]cnc(N(C)C)n1 + [H], 5.082
acetyl: CC(=O)c1ccnc(N(C)C)n1, CC(=O)c1[c]cnc(N(C)C)n1 + [H], 5.094
nitro: CN(C)c1nccc([N+](=O)[O-])n1, CN(C)c1nc[c]c([N+](=O)[O-])n1 + [H], 5.120
phenyl: CN(C)c1nccc(-c2ccccc2)n1, CN(C)c1nc[c]c(-c2ccccc2)n1 + [H], 4.960
isopropyl: CC(C)c1ccnc(N(C)C)n1, CC(C)c1[c]cnc(N(C)C)n1 + [H], 5.006

Proton affinity

substituent: molecule, product, proton affinity (eV)
mercapto: O=C(CS)OCC1CC1, O=C(CS)[OH+]CC1CC1, 8.090
bromo: O=C(CBr)OCC1CC1, O=C(CBr)[OH+]CC1CC1, 7.928
phenyl: O=C(Cc1ccccc1)OCC1CC1, O=C(Cc1ccccc1)[OH+]CC1CC1, 8.367
fluoro: O=C(CF)OCC1CC1, O=C(CF)[OH+]CC1CC1, 7.862
hydroxymethyl: O=C(CCO)OCC1CC1, O=C(CCO)[OH+]CC1CC1, 8.516
tert-butyl: CC(C)(C)CC(=O)OCC1CC1, CC(C)(C)CC(=O)[OH+]CC1CC1, 8.207
formyl: O=CCC(=O)OCC1CC1, O=CCC(=O)[OH+]CC1CC1, 8.414
hydroxy: O=C(CO)OCC1CC1, O=C(CO)[OH+]CC1CC1, 8.072
cyclopropyl: O=C(CC1CC1)OCC1CC1, O=C(CC1CC1)[OH+]CC1CC1, 8.127
ethyl: CCCC(=O)OCC1CC1, CCCC(=O)[OH+]CC1CC1, 8.110
chloro: O=C(CCl)OCC1CC1, O=C(CCl)[OH+]CC1CC1, 7.905
vinyl: C=CCC(=O)OCC1CC1, C=CCC(=O)[OH+]CC1CC1, 7.991